Bonds broken and formed, computed (gas phase, 298.15 K, bond dissociation enthalpies in kJ/mol, ±2 kJ/mol)

O=C(O)Nc1cccs1 + methane (C) → 2-acetamidothiophene (CC(=O)Nc1cccs1) + water (O): ΔH 25.9 kJ/mol
  broken: C-O in O=C(O)Nc1cccs1 459.9, C-H in methane (C) 438.0
  formed: C-C in 2-acetamidothiophene (CC(=O)Nc1cccs1) 375.6, O-H in water (O) 496.4